Geometry (calculated, gas phase, Å, at the energy minimum):

30
C14H13NO2
C 0.148 4.041 0.461
H 0.414 -3.313 1.601
H -1.291 0.641 1.598
H 2.752 -1.747 0.281
H -2.648 2.676 1.812
C 0.404 1.641 0.720
H 0.546 4.998 0.156
H 1.905 -3.623 -1.097
C -1.655 2.728 1.391
H -2.099 -3.468 -2.516
C -0.888 1.585 1.260
C 1.208 -3.140 -0.430
C -1.934 5.149 1.129
N -2.577 6.106 1.245
C 0.907 2.888 0.335
H -2.220 -1.827 -1.900
C -0.228 -2.521 -2.148
H 2.128 -3.920 1.421
C 1.334 -3.299 1.037
C 1.699 -1.973 0.384
H -0.232 -1.034 0.750
C -1.663 -2.474 -2.575
C 0.817 -0.816 0.584
O 0.712 -2.122 -2.779
O -0.111 -3.092 -0.922
H 2.290 0.643 0.334
C -1.141 3.964 0.988
H -1.725 -2.093 -3.587
C 1.242 0.453 0.544
H 1.906 2.950 -0.076
SMILES: CC(=O)O[C@@H]1C[C@@H]1/C=C/c1ccc(C#N)cc1

16
C6H4BrF3O2
H 1.360 3.039 -1.804
H -0.374 -0.264 -1.913
O -0.642 -3.077 0.762
O 0.535 -0.681 1.269
H 1.222 1.501 0.096
Br -1.582 -2.604 -1.772
F -1.393 -0.805 2.392
H 0.371 1.865 -2.834
C 0.062 -0.007 -0.959
F 0.423 -0.161 3.357
C 0.835 2.100 -1.885
C 0.758 1.256 -0.848
C -0.676 -2.243 -0.077
C -0.066 -0.901 0.035
C -0.256 -0.141 2.231
F -0.577 1.123 1.950
SMILES: C=C/C=C(\OC(F)(F)F)C(=O)Br

39
C14H21N3O
C -2.190 0.559 -1.640
C -2.621 -2.454 -3.128
C -1.624 -1.818 -0.825
C 2.537 1.940 3.684
H 4.904 3.207 3.434
H 5.388 2.077 4.517
C 1.151 1.872 3.581
H -4.001 -0.533 -2.051
H -2.434 -3.130 -3.964
C 0.784 -0.138 0.376
C -3.213 -0.028 -2.613
C 2.727 0.642 1.665
H -1.667 -0.704 -3.980
N -0.476 0.201 0.010
C 1.346 0.594 1.557
H 5.190 1.144 1.939
H 3.320 0.139 0.912
N 4.729 1.309 2.818
H -0.585 -2.683 -2.471
H 0.542 2.337 4.343
C -2.660 -1.016 -3.644
H -1.720 -3.770 -1.708
H -3.618 -2.700 -2.750
H -0.533 1.136 2.485
C 0.545 1.206 2.526
H -2.732 0.951 -0.774
N 5.392 2.322 3.537
H -0.913 0.990 0.450
H -1.686 1.410 -2.104
H -2.627 -1.771 -0.391
O 1.430 -0.984 -0.225
H 2.986 2.457 4.519
C 3.338 1.319 2.724
H -0.340 -0.513 -1.906
C -1.118 -0.408 -1.146
H -0.962 -2.236 -0.066
H -3.302 -0.992 -4.526
H -3.696 0.806 -3.125
C -1.589 -2.740 -2.042
SMILES: NNc1cccc(C(=O)NC2CCCCCC2)c1

35
C17H17N
C -2.331 -1.899 -1.025
H 0.459 -2.325 2.645
H 3.118 -1.369 1.464
H -1.229 4.823 0.738
H 0.980 -0.568 -0.267
C -0.766 3.852 0.635
H -1.087 1.733 -2.753
H 0.722 -1.028 -3.213
C 0.503 2.036 1.544
H -2.476 0.212 -0.663
C -0.526 -2.601 -2.449
H -1.927 -3.947 -1.536
C 1.537 0.032 1.689
H -1.427 3.626 -1.402
C -1.940 -0.575 -1.177
H 0.985 -2.621 0.993
C -0.137 -1.271 -2.600
C -0.078 3.301 1.701
C -0.394 1.195 -2.104
H 1.525 1.338 3.429
C -0.879 3.168 -0.588
H 0.580 1.213 -2.602
H 0.003 3.833 2.639
C 2.238 -1.220 2.094
H 0.031 -3.384 -2.944
H 1.869 -3.344 2.332
C 1.335 -2.451 2.011
C -0.837 -0.245 -1.968
C 0.381 1.376 0.303
C 1.244 1.160 2.405
H -3.184 -2.138 -0.406
N 1.038 0.172 0.410
H 2.597 -1.089 3.114
C -1.624 -2.917 -1.659
C -0.304 1.922 -0.788
SMILES: CCc1cc2cccc(Cc3ccccc3)c2[nH]1

28
C12H8BrN3O3S
C -1.442 -0.515 -3.196
Br -1.602 -3.193 -2.256
C -1.067 -0.143 2.887
H 2.580 -0.468 -0.752
H -2.343 -0.752 -3.740
N 0.912 -0.461 1.546
N -1.335 -2.201 3.691
H -1.988 1.821 2.949
C 0.791 0.825 1.249
C -0.281 -2.213 2.932
C 0.889 0.072 -1.787
C -0.217 1.686 1.709
C -1.192 1.202 2.566
O -1.855 -0.887 3.676
H 0.270 -3.129 2.808
C 0.321 -1.196 -1.682
H -0.216 2.713 1.377
O 3.310 1.359 0.796
H -1.323 1.502 -3.901
C -0.864 0.747 -3.278
O 1.554 2.689 -0.362
C -0.833 -1.475 -2.399
C 0.303 1.048 -2.587
C -0.034 -0.918 2.371
S 2.047 1.455 0.151
H 0.766 -1.944 -1.041
N 2.087 0.356 -1.071
H 0.760 2.023 -2.656
SMILES: O=S(=O)(Nc1cccc(Br)c1)c1ccc2oncc2n1

21
C7H10FNO2
H -1.984 -3.232 -1.278
C 1.093 0.655 1.580
C -1.413 -1.461 -0.452
O -2.524 -1.089 -0.127
H -0.279 -2.939 -1.354
H 2.030 0.135 1.357
F 0.773 2.738 -1.497
O 1.033 3.017 1.145
N -1.192 -2.654 -1.060
H 1.826 1.089 -1.087
H 1.118 0.967 2.622
H -1.206 1.199 -0.743
C -0.088 -0.275 1.292
H -0.345 0.454 -2.090
C 1.023 1.892 0.715
C 0.902 1.583 -0.769
H -1.023 0.201 1.590
H 0.010 -1.189 1.877
C -0.182 -0.609 -0.197
C -0.291 0.675 -1.023
H 0.717 -1.157 -0.501
SMILES: NC(=O)[C@@H]1CCC(=O)[C@H](F)C1